Bond lengths and angles, calculated (gas phase, atoms numbered as in the SMILES, hydrogens last)

c1cc2c(cc1Sc1c[nH]nn1)[C@H]1SCC[C@H]1C2

{"bond": "C1:C2", "length_angstrom": 1.391}
{"bond": "C2:C3", "length_angstrom": 1.390}
{"bond": "C3:C4", "length_angstrom": 1.392}
{"bond": "C4:C5", "length_angstrom": 1.388}
{"bond": "C5:C6", "length_angstrom": 1.394}
{"bond": "C6-S7", "length_angstrom": 1.777}
{"bond": "S7-C8", "length_angstrom": 1.745}
{"bond": "C8:C9", "length_angstrom": 1.374}
{"bond": "C9:N10", "length_angstrom": 1.345}
{"bond": "N10:N11", "length_angstrom": 1.345}
{"bond": "N11:N12", "length_angstrom": 1.298}
{"bond": "C4-C13", "length_angstrom": 1.507}
{"bond": "C13-S14", "length_angstrom": 1.824}
{"bond": "S14-C15", "length_angstrom": 1.822}
{"bond": "C15-C16", "length_angstrom": 1.519}
{"bond": "C16-C17", "length_angstrom": 1.527}
{"bond": "C17-C18", "length_angstrom": 1.539}
{"bond": "C6:C1", "length_angstrom": 1.397}
{"bond": "N12:C8", "length_angstrom": 1.369}
{"bond": "C17-C13", "length_angstrom": 1.545}
{"bond": "C18-C3", "length_angstrom": 1.507}
{"bond": "C1-H19", "length_angstrom": 1.081}
{"bond": "C2-H20", "length_angstrom": 1.082}
{"bond": "C5-H21", "length_angstrom": 1.082}
{"bond": "C9-H22", "length_angstrom": 1.074}
{"bond": "N10-H23", "length_angstrom": 1.004}
{"bond": "C13-H24", "length_angstrom": 1.091}
{"bond": "C15-H25", "length_angstrom": 1.087}
{"bond": "C15-H26", "length_angstrom": 1.089}
{"bond": "C16-H27", "length_angstrom": 1.093}
{"bond": "C16-H28", "length_angstrom": 1.091}
{"bond": "C17-H29", "length_angstrom": 1.090}
{"bond": "C18-H30", "length_angstrom": 1.091}
{"bond": "C18-H31", "length_angstrom": 1.092}

{"angle": "C2-C1-C6", "value_degrees": 120.0}
{"angle": "C1-C2-C3", "value_degrees": 119.5}
{"angle": "C2-C3-C4", "value_degrees": 120.1}
{"angle": "C2-C3-C18", "value_degrees": 129.1}
{"angle": "C4-C3-C18", "value_degrees": 110.7}
{"angle": "C3-C4-C5", "value_degrees": 121.1}
{"angle": "C3-C4-C13", "value_degrees": 110.3}
{"angle": "C5-C4-C13", "value_degrees": 128.6}
{"angle": "C4-C5-C6", "value_degrees": 118.6}
{"angle": "C5-C6-S7", "value_degrees": 117.4}
{"angle": "C5-C6-C1", "value_degrees": 120.7}
{"angle": "S7-C6-C1", "value_degrees": 121.8}
{"angle": "C6-S7-C8", "value_degrees": 101.5}
{"angle": "S7-C8-C9", "value_degrees": 127.9}

COC(F)(F)c1nnon1

{"bond": "C1-O2", "length_angstrom": 1.437}
{"bond": "O2-C3", "length_angstrom": 1.341}
{"bond": "C3-F4", "length_angstrom": 1.357}
{"bond": "C3-F5", "length_angstrom": 1.349}
{"bond": "C3-C6", "length_angstrom": 1.501}
{"bond": "C6:N7", "length_angstrom": 1.377}
{"bond": "N7:N8", "length_angstrom": 1.253}
{"bond": "N8:O9", "length_angstrom": 1.399}
{"bond": "O9:N10", "length_angstrom": 1.350}
{"bond": "N10:C6", "length_angstrom": 1.295}
{"bond": "C1-H11", "length_angstrom": 1.087}
{"bond": "C1-H12", "length_angstrom": 1.083}
{"bond": "C1-H13", "length_angstrom": 1.086}

{"angle": "C1-O2-C3", "value_degrees": 114.8}
{"angle": "O2-C3-F4", "value_degrees": 111.7}
{"angle": "O2-C3-F5", "value_degrees": 112.2}
{"angle": "O2-C3-C6", "value_degrees": 108.7}
{"angle": "F4-C3-F5", "value_degrees": 105.6}
{"angle": "F4-C3-C6", "value_degrees": 109.0}
{"angle": "F5-C3-C6", "value_degrees": 109.6}
{"angle": "C3-C6-N7", "value_degrees": 122.7}
{"angle": "C3-C6-N10", "value_degrees": 125.0}
{"angle": "N7-C6-N10", "value_degrees": 112.3}
{"angle": "C6-N7-N8", "value_degrees": 106.9}
{"angle": "N7-N8-O9", "value_degrees": 108.0}
{"angle": "N8-O9-N10", "value_degrees": 108.7}
{"angle": "O9-N10-C6", "value_degrees": 104.1}

CO[C@]1(CCO)CCC[C@H](Cl)[C@H](CO)C1

{"bond": "C1-O2", "length_angstrom": 1.418}
{"bond": "O2-C3", "length_angstrom": 1.446}
{"bond": "C3-C4", "length_angstrom": 1.535}
{"bond": "C4-C5", "length_angstrom": 1.521}
{"bond": "C5-O6", "length_angstrom": 1.416}
{"bond": "C3-C7", "length_angstrom": 1.529}
{"bond": "C7-C8", "length_angstrom": 1.529}
{"bond": "C8-C9", "length_angstrom": 1.526}
{"bond": "C9-C10", "length_angstrom": 1.519}
{"bond": "C10-Cl11", "length_angstrom": 1.807}
{"bond": "C10-C12", "length_angstrom": 1.529}
{"bond": "C12-C13", "length_angstrom": 1.526}
{"bond": "C13-O14", "length_angstrom": 1.418}
{"bond": "C12-C15", "length_angstrom": 1.532}
{"bond": "C15-C3", "length_angstrom": 1.531}
{"bond": "C1-H16", "length_angstrom": 1.090}
{"bond": "C1-H17", "length_angstrom": 1.086}
{"bond": "C1-H18", "length_angstrom": 1.091}
{"bond": "C4-H19", "length_angstrom": 1.094}
{"bond": "C4-H20", "length_angstrom": 1.092}
{"bond": "C5-H21", "length_angstrom": 1.095}
{"bond": "C5-H22", "length_angstrom": 1.089}
{"bond": "O6-H23", "length_angstrom": 0.964}
{"bond": "C7-H24", "length_angstrom": 1.090}
{"bond": "C7-H25", "length_angstrom": 1.094}
{"bond": "C8-H26", "length_angstrom": 1.091}
{"bond": "C8-H27", "length_angstrom": 1.090}
{"bond": "C9-H28", "length_angstrom": 1.090}
{"bond": "C9-H29", "length_angstrom": 1.095}
{"bond": "C10-H30", "length_angstrom": 1.087}
{"bond": "C12-H31", "length_angstrom": 1.098}
{"bond": "C13-H32", "length_angstrom": 1.094}
{"bond": "C13-H33", "length_angstrom": 1.089}
{"bond": "O14-H34", "length_angstrom": 0.959}
{"bond": "C15-H35", "length_angstrom": 1.093}
{"bond": "C15-H36", "length_angstrom": 1.090}

{"angle": "C1-O2-C3", "value_degrees": 116.8}
{"angle": "O2-C3-C4", "value_degrees": 110.3}
{"angle": "O2-C3-C7", "value_degrees": 103.2}
{"angle": "O2-C3-C15", "value_degrees": 109.5}
{"angle": "C4-C3-C7", "value_degrees": 110.7}
{"angle": "C4-C3-C15", "value_degrees": 110.1}
{"angle": "C7-C3-C15", "value_degrees": 112.8}
{"angle": "C3-C4-C5", "value_degrees": 115.1}
{"angle": "C4-C5-O6", "value_degrees": 112.8}
{"angle": "C3-C7-C8", "value_degrees": 115.7}
{"angle": "C7-C8-C9", "value_degrees": 113.2}
{"angle": "C8-C9-C10", "value_degrees": 116.3}
{"angle": "C9-C10-Cl11", "value_degrees": 109.3}
{"angle": "C9-C10-C12", "value_degrees": 115.1}

CO[C@]1(CCO)CCC[C@@H](Cl)[C@H](CO)C1

{"bond": "C1-O2", "length_angstrom": 1.418}
{"bond": "O2-C3", "length_angstrom": 1.445}
{"bond": "C3-C4", "length_angstrom": 1.536}
{"bond": "C4-C5", "length_angstrom": 1.522}
{"bond": "C5-O6", "length_angstrom": 1.415}
{"bond": "C3-C7", "length_angstrom": 1.529}
{"bond": "C7-C8", "length_angstrom": 1.528}
{"bond": "C8-C9", "length_angstrom": 1.529}
{"bond": "C9-C10", "length_angstrom": 1.522}
{"bond": "C10-Cl11", "length_angstrom": 1.812}
{"bond": "C10-C12", "length_angstrom": 1.529}
{"bond": "C12-C13", "length_angstrom": 1.527}
{"bond": "C13-O14", "length_angstrom": 1.418}
{"bond": "C12-C15", "length_angstrom": 1.538}
{"bond": "C15-C3", "length_angstrom": 1.528}
{"bond": "C1-H16", "length_angstrom": 1.091}
{"bond": "C1-H17", "length_angstrom": 1.087}
{"bond": "C1-H18", "length_angstrom": 1.091}
{"bond": "C4-H19", "length_angstrom": 1.094}
{"bond": "C4-H20", "length_angstrom": 1.093}
{"bond": "C5-H21", "length_angstrom": 1.089}
{"bond": "C5-H22", "length_angstrom": 1.095}
{"bond": "O6-H23", "length_angstrom": 0.963}
{"bond": "C7-H24", "length_angstrom": 1.090}
{"bond": "C7-H25", "length_angstrom": 1.092}
{"bond": "C8-H26", "length_angstrom": 1.091}
{"bond": "C8-H27", "length_angstrom": 1.093}
{"bond": "C9-H28", "length_angstrom": 1.093}
{"bond": "C9-H29", "length_angstrom": 1.090}
{"bond": "C10-H30", "length_angstrom": 1.089}
{"bond": "C12-H31", "length_angstrom": 1.095}
{"bond": "C13-H32", "length_angstrom": 1.090}
{"bond": "C13-H33", "length_angstrom": 1.089}
{"bond": "O14-H34", "length_angstrom": 0.960}
{"bond": "C15-H35", "length_angstrom": 1.090}
{"bond": "C15-H36", "length_angstrom": 1.089}

{"angle": "C1-O2-C3", "value_degrees": 117.2}
{"angle": "O2-C3-C4", "value_degrees": 110.8}
{"angle": "O2-C3-C7", "value_degrees": 111.1}
{"angle": "O2-C3-C15", "value_degrees": 102.2}
{"angle": "C4-C3-C7", "value_degrees": 108.7}
{"angle": "C4-C3-C15", "value_degrees": 112.1}
{"angle": "C7-C3-C15", "value_degrees": 111.8}
{"angle": "C3-C4-C5", "value_degrees": 116.4}
{"angle": "C4-C5-O6", "value_degrees": 113.4}
{"angle": "C3-C7-C8", "value_degrees": 115.0}
{"angle": "C7-C8-C9", "value_degrees": 112.8}
{"angle": "C8-C9-C10", "value_degrees": 115.8}
{"angle": "C9-C10-Cl11", "value_degrees": 106.7}
{"angle": "C9-C10-C12", "value_degrees": 115.8}